# Ladder of single atoms of O and Si, Si8O9, calculated

Start (Å):
O (0.04, -0.03, 0.10); Si (0.02, 1.68, 0.17); O (0.05, 3.35, 0.05); Si (-0.03, 5.01, 0.00); O (-0.05, 6.81, -0.05); Si (-0.09, 8.49, 0.01); O (-0.05, 10.17, 0.04); Si (3.59, 0.02, -0.08); O (3.51, 1.57, -0.02); Si (3.62, 3.32, 0.06); O (3.49, 5.12, 0.02); Si (3.56, 6.75, 0.07); O (3.47, 8.46, -0.03); Si (3.53, 10.07, 0.08); O (1.77, 1.87, -0.07); Si (1.75, 5.41, 0.05); O (1.79, 8.61, 0.01)

Relaxed: Si8O9
Energy released: 702 kcal/mol, ±2%

Relaxed positions (Å):
O 1.31 1.62 1.75
Si 1.77 2.40 0.38
O 1.00 3.81 0.17
Si 1.35 5.37 0.01
O 0.05 6.24 -0.26
Si 0.04 7.89 -0.50
O -1.09 8.74 0.03
Si 0.65 0.35 0.83
O 1.15 1.20 -0.55
Si 4.86 3.28 0.07
O 4.55 4.90 -0.02
Si 2.58 7.50 1.60
O 1.74 8.19 0.22
Si 2.38 8.34 -1.48
O 3.35 2.64 0.23
Si 3.48 6.14 -0.11
O 0.83 8.09 -1.96